# Isomers, calculated (isolated molecules, 298.15 K)

## C9H17ClO (±0.9 kJ/mol)

{"isomer": "CC(C)(C)[C@@]1(Cl)CC[C@@H](O)C1", "relative_enthalpy_kj_per_mol": 1}
{"isomer": "CC(C)(C)[C@@]1(Cl)CC[C@H](O)C1", "relative_enthalpy_kj_per_mol": 0}

## C7H14N2O (±0.8 kJ/mol)

{"isomer": "CC(=O)[C@@H]1CC[C@@H](NN)C1", "relative_enthalpy_kj_per_mol": 1}
{"isomer": "CC(=O)[C@@H]1CC[C@H](NN)C1", "relative_enthalpy_kj_per_mol": 0}

## C11H14O (±2 kJ/mol)

{"isomer": "CC#C/C=C/C=C/C=C/COC", "relative_enthalpy_kj_per_mol": 356}
{"isomer": "CCCC(=O)c1cccc(C)c1", "relative_enthalpy_kj_per_mol": 0}

## C8H17NO (±0.8 kJ/mol)

{"isomer": "CO[C@@H]1CC[C@@H](N(C)C)C1", "relative_enthalpy_kj_per_mol": 0}
{"isomer": "CO[C@@H]1CC[C@H](N(C)C)C1", "relative_enthalpy_kj_per_mol": 3}

## C8H7N3O (±2 kJ/mol)

{"isomer": "Oc1cc(-c2ccncc2)n[nH]1", "relative_enthalpy_kj_per_mol": 131}
{"isomer": "CC(=O)Nc1cncc(C#N)c1", "relative_enthalpy_kj_per_mol": 63}
{"isomer": "N#Cc1ccc(NC(N)=O)cc1", "relative_enthalpy_kj_per_mol": 0}

## C6H7ClO4 (±0.9 kJ/mol)

{"isomer": "COC(=O)[C@@H]1C(=O)OC[C@@H]1Cl", "relative_enthalpy_kj_per_mol": 7}
{"isomer": "COC(=O)[C@@H]1C(=O)OC[C@H]1Cl", "relative_enthalpy_kj_per_mol": 0}